Calculated vibrations (gas phase, harmonic):

CC(=O)NCc1cnccn1, C7H9N3O:

Vibrational wavenumbers, cm⁻¹: 26, 43, 53, 105, 153, 193, 242, 308, 411, 453, 479, 498, 600, 622, 646, 680, 762, 842, 848, 953, 987, 988, 1010, 1023, 1038, 1062, 1078, 1146, 1190, 1205, 1255, 1261, 1280, 1320, 1381, 1408, 1445, 1482, 1492, 1507, 1515, 1547, 1587, 1631, 1740, 3034, 3059, 3060, 3146, 3146, 3171, 3185, 3202, 3627
Zero-point energy: 100.3 kcal/mol
Entropy at 298.15 K (vibrations below 60 cm^-1 counted as 60): 428.3 J/(mol K)
Rotational constants (GHz): 3.481, 0.524, 0.458

CC(=O)NCc1nc(NCNN)cn1C[C@H]1CC[C@H](F)N1, C12H22FN7O:

Vibrational wavenumbers, cm⁻¹: 18, 32, 35, 40, 49, 60, 77, 79, 90, 100, 128, 144, 171, 183, 198, 231, 286, 304, 321, 338, 371, 383, 400, 418, 447, 466, 479, 507, 507, 585, 606, 634, 644, 668, 679, 732, 760, 766, 788, 792, 802, 818, 824, 832, 869, 879, 908, 944, 950, 969, 992, 999, 1013, 1022, 1043, 1060, 1074, 1084, 1110, 1116, 1129, 1153, 1163, 1183, 1194, 1209, 1217, 1252, 1260, 1277, 1287, 1290, 1308, 1318, 1330, 1333, 1339, 1356, 1364, 1378, 1388, 1404, 1409, 1417, 1424, 1465, 1469, 1474, 1478, 1486, 1490, 1496, 1499, 1513, 1514, 1516, 1542, 1560, 1625, 1672, 1734, 3029, 3052, 3064, 3069, 3070, 3084, 3086, 3124, 3128, 3129, 3133, 3134, 3141, 3145, 3158, 3274, 3447, 3468, 3532, 3548, 3582, 3649
Zero-point energy: 231.3 kcal/mol
Entropy at 298.15 K (vibrations below 60 cm^-1 counted as 60): 642.2 J/(mol K)
Rotational constants (GHz): 0.459, 0.181, 0.146

CC(=O)NCn1ccnn1, C5H8N4O:

Vibrational wavenumbers, cm⁻¹: 32, 51, 70, 82, 169, 237, 353, 377, 465, 494, 608, 643, 665, 710, 773, 803, 857, 882, 960, 1002, 1041, 1054, 1062, 1088, 1130, 1138, 1228, 1272, 1285, 1322, 1374, 1406, 1425, 1469, 1479, 1496, 1503, 1526, 1547, 1757, 3059, 3116, 3139, 3162, 3181, 3279, 3297, 3649
Zero-point energy: 89.7 kcal/mol
Entropy at 298.15 K (vibrations below 60 cm^-1 counted as 60): 410.6 J/(mol K)
Rotational constants (GHz): 3.077, 0.811, 0.762

CC(=O)NN(C(C)=O)c1cnoc1, C7H9N3O3:

Vibrational wavenumbers, cm⁻¹: 52, 59, 76, 82, 111, 127, 146, 178, 260, 320, 362, 374, 438, 456, 499, 553, 595, 602, 607, 612, 656, 761, 834, 848, 884, 917, 920, 929, 1001, 1030, 1056, 1058, 1064, 1140, 1212, 1239, 1312, 1322, 1375, 1408, 1417, 1446, 1464, 1473, 1479, 1482, 1487, 1492, 1656, 1760, 1787, 3056, 3064, 3128, 3136, 3180, 3181, 3249, 3326, 3562
Zero-point energy: 104.8 kcal/mol
Entropy at 298.15 K (vibrations below 60 cm^-1 counted as 60): 471.7 J/(mol K)
Rotational constants (GHz): 1.047, 0.721, 0.481

CC(=O)NN[C@H](CO)c1nn[nH]c1C, C7H13N5O2:

Vibrational wavenumbers, cm⁻¹: 35, 66, 76, 95, 103, 121, 130, 173, 179, 244, 253, 258, 328, 346, 397, 435, 452, 525, 596, 605, 638, 646, 683, 694, 703, 741, 843, 854, 915, 976, 1004, 1009, 1028, 1038, 1056, 1062, 1064, 1106, 1139, 1162, 1178, 1242, 1257, 1298, 1330, 1340, 1360, 1374, 1403, 1409, 1425, 1465, 1476, 1480, 1485, 1497, 1502, 1507, 1530, 1594, 1640, 1708, 3031, 3046, 3049, 3059, 3119, 3127, 3129, 3145, 3147, 3478, 3642, 3659, 3694
Zero-point energy: 139.5 kcal/mol
Entropy at 298.15 K (vibrations below 60 cm^-1 counted as 60): 497.8 J/(mol K)
Rotational constants (GHz): 0.765, 0.720, 0.546

CC(=O)NN[C@H]1CCc2c(C#N)csc2C1, C11H13N3OS:

Vibrational wavenumbers, cm⁻¹: 32, 34, 67, 72, 92, 109, 115, 170, 201, 228, 272, 284, 308, 330, 409, 435, 447, 465, 476, 491, 514, 527, 581, 582, 643, 667, 678, 702, 774, 832, 842, 871, 885, 926, 975, 992, 1016, 1017, 1042, 1059, 1085, 1121, 1162, 1164, 1174, 1194, 1213, 1253, 1276, 1296, 1324, 1338, 1355, 1397, 1406, 1410, 1445, 1480, 1483, 1484, 1493, 1496, 1505, 1509, 1557, 1603, 1751, 2278, 3001, 3031, 3034, 3038, 3059, 3080, 3086, 3090, 3146, 3149, 3258, 3466, 3639
Zero-point energy: 145.1 kcal/mol
Entropy at 298.15 K (vibrations below 60 cm^-1 counted as 60): 525.2 J/(mol K)
Rotational constants (GHz): 0.986, 0.231, 0.204